Acidities, computed (isolated molecules, 298.15 K, ±0.5 kcal/mol)

CSC1CC(NC(C)=O)CCC1=O:

{"ion_formed": "CSC1CC([N-]C(C)=O)CCC1=O", "atom": "N", "deprotonation_enthalpy_kcal_per_mol": 350.1}
{"ion_formed": "CS[C-]1CC(NC(C)=O)CCC1=O", "atom": "C", "deprotonation_enthalpy_kcal_per_mol": 351.2}
{"ion_formed": "CSC1CC(NC(C)=O)C[CH-]C1=O", "atom": "C", "deprotonation_enthalpy_kcal_per_mol": 354.9}
{"ion_formed": "[CH2-]C(=O)NC1CCC(=O)C(SC)C1", "atom": "C", "deprotonation_enthalpy_kcal_per_mol": 369.6}

CSC1CC(O)CCC1=O:

{"ion_formed": "CS[C-]1CC(O)CCC1=O", "atom": "C", "deprotonation_enthalpy_kcal_per_mol": 354.2}
{"ion_formed": "CSC1CC(O)C[CH-]C1=O", "atom": "C", "deprotonation_enthalpy_kcal_per_mol": 360.4}
{"ion_formed": "CSC1CC([O-])CCC1=O", "atom": "O", "deprotonation_enthalpy_kcal_per_mol": 361.6}

CSC1CC(OC(C)=O)CCC1=O:

{"ion_formed": "CS[C-]1CC(OC(C)=O)CCC1=O", "atom": "C", "deprotonation_enthalpy_kcal_per_mol": 352.6}
{"ion_formed": "CSC1CC(OC(C)=O)C[CH-]C1=O", "atom": "C", "deprotonation_enthalpy_kcal_per_mol": 358.8}
{"ion_formed": "[CH2-]C(=O)OC1CCC(=O)C(SC)C1", "atom": "C", "deprotonation_enthalpy_kcal_per_mol": 363.7}

CSC1CCC(=O)C(C(C)=O)C1:

{"ion_formed": "CSC1CCC(=O)[C-](C(C)=O)C1", "atom": "C", "deprotonation_enthalpy_kcal_per_mol": 338.4}
{"ion_formed": "[CH2-]C(=O)C1CC(SC)CCC1=O", "atom": "C", "deprotonation_enthalpy_kcal_per_mol": 354.0}
{"ion_formed": "CSC1C[CH-]C(=O)C(C(C)=O)C1", "atom": "C", "deprotonation_enthalpy_kcal_per_mol": 354.5}

CSC1CCC(=O)C(C(C)C)C1:

{"ion_formed": "CSC1CCC(=O)[C-](C(C)C)C1", "atom": "C", "deprotonation_enthalpy_kcal_per_mol": 360.7}
{"ion_formed": "CSC1C[CH-]C(=O)C(C(C)C)C1", "atom": "C", "deprotonation_enthalpy_kcal_per_mol": 361.5}

CSC1CCC(=O)C(C)C1:

{"ion_formed": "CSC1CCC(=O)[C-](C)C1", "atom": "C", "deprotonation_enthalpy_kcal_per_mol": 362.9}
{"ion_formed": "CSC1C[CH-]C(=O)C(C)C1", "atom": "C", "deprotonation_enthalpy_kcal_per_mol": 363.5}